# Geometry (computed, isolated molecules, Å, at the energy minimum)

47
C17H26N4
C -0.937 -0.012 -0.856
C -0.974 -2.343 0.108
H 3.681 2.349 4.368
C 1.029 1.879 0.454
H -0.290 3.524 0.023
C 0.144 3.358 2.122
H 2.329 0.378 1.301
H 1.438 -3.577 -3.593
C -3.112 -1.230 -0.581
H 0.630 2.112 -1.618
N 3.292 2.556 -1.257
C 1.690 1.231 1.496
H -0.924 -1.877 1.094
H -1.108 0.414 0.138
C -3.787 -2.497 -1.125
H -1.452 0.645 -1.565
C 0.556 0.014 -1.161
H 0.748 -0.306 -2.184
H -4.779 -2.281 -1.517
H 3.005 3.030 -0.404
C -0.453 -2.600 -2.810
H -1.985 -1.206 -2.990
C 1.535 1.679 2.803
C 2.218 0.996 3.965
H 3.090 3.172 -2.032
N 2.545 1.361 -1.456
C -2.839 -3.033 -2.218
C 0.551 -3.125 -3.225
C -1.616 -1.382 -0.890
H 0.034 -2.622 -0.195
N 2.931 1.889 4.869
H 1.086 -0.684 -0.506
H -1.553 -3.262 0.201
H -3.290 -1.073 0.483
H -0.467 4.207 2.401
H 2.911 0.244 3.590
C -1.688 -2.008 -2.306
H -2.434 -4.006 -1.943
H -3.490 -0.350 -1.108
H -3.914 -3.238 -0.337
N 0.767 2.733 3.118
H -3.326 -3.152 -3.184
H 1.458 0.470 4.545
H 2.295 2.624 5.155
H 3.048 0.620 -0.985
C 1.165 1.403 -0.979
C 0.243 2.975 0.787
SMILES: C#C[C@H]1CCC[C@]1(C)CC[C@H](NN)c1ccnc(CN)c1